Calculated forces (±0.009 eV/Å), one bond to hydrogen stretched or pressed. Atoms in the order of the SMILES, hydrogens last

| molecule | bond | relaxed length (Å) | length (Å) | force on H, away from its neighbour (eV/Å) | energy above the relaxed shape (eV) |
| --- | --- | --- | --- | --- | --- |
| COC(C[SiH3])(OC)C(C)(C)C | C10–H26 | 1.090 | 1.417 | -4.421 | 0.979 |
| N#CCCNC(=O)[C@@H](N)Cc1ccccc1 | C10–H25 | 1.093 | 1.311 | -3.870 | 0.519 |
| Cc1ccc(CC#N)[nH]1 | C6–H16 | 1.089 | 1.307 | -3.968 | 0.531 |